## Reaction energies (calculated, gas phase, 298.15 K, ±3 kJ/mol)

| reaction | type | reaction enthalpy (kJ/mol) | Gibbs energy of reaction (kJ/mol) | log10 K |
| --- | --- | --- | --- | --- |
| COc1ccc(OC)c(C#N)n1 + ClCl = COc1ccc(OCCl)nc1C#N + Cl | chlorination of a saturated carbon | -121.2 | -117.9 | 20.7 |
| COc1ccc(OC)c(C#N)n1 + C = C#N + COc1ccc(OC)c(C)n1 | exchange of groups with methane | 19.8 | 16.8 | -2.9 |